Distorted molecules, calculated positions (Å) and forces (eV/Å, ±0.009). Atoms in the order of the SMILES, hydrogens last

C=CCCO[SiH2]CCl:

Energy above the relaxed shape: 0.300 eV

Positions:
C1 -0.875 -2.817 1.875
C2 -0.264 -2.166 0.887
C3 0.860 -1.235 0.977
C4 0.585 0.175 0.598
O5 0.370 0.145 -0.810
Si6 -0.611 1.163 -1.619
C7 0.207 2.818 -1.941
Cl8 0.573 3.610 -0.372
H9 -1.708 -3.478 1.683
H10 -0.554 -2.709 2.903
H11 -0.607 -2.297 -0.133
H12 1.761 -1.592 0.537
H13 1.152 -1.184 2.141
H14 -0.302 0.567 1.104
H15 1.421 0.841 0.814
H16 -1.847 1.411 -0.852
H17 -0.894 0.533 -2.920
H18 1.148 2.717 -2.476
H19 -0.439 3.493 -2.500

Forces:
C1 0.147 0.116 0.069
C2 -0.703 -0.429 -0.991
C3 1.093 0.383 4.979
C4 -0.209 0.230 -0.703
O5 -0.184 0.439 -0.442
Si6 0.031 -0.010 -0.031
C7 -0.032 -0.009 0.007
Cl8 -0.001 0.000 0.000
H9 0.021 0.020 -0.030
H10 0.023 0.018 0.019
H11 -0.268 -0.213 -0.012
H12 0.531 -0.290 -0.805
H13 -0.499 -0.087 -2.157
H14 0.007 -0.073 0.047
H15 0.037 -0.121 0.055
H16 -0.006 0.007 0.005
H17 -0.009 0.006 -0.004
H18 0.022 0.000 -0.008
H19 0.001 0.012 -0.001

CC(=O)[C@H](C#N)Cc1ccc(C#N)cc1:

Energy above the relaxed shape: 0.725 eV

Positions:
C1 -1.850 0.365 1.901
C2 -2.312 0.297 0.478
O3 -2.856 1.212 -0.093
C4 -2.047 -0.989 -0.329
C5 -1.551 -2.097 0.485
N6 -1.139 -2.972 1.121
C7 -1.075 -0.670 -1.491
C8 0.249 -0.148 -1.008
C9 0.460 1.228 -0.889
C10 1.663 1.721 -0.405
C11 2.673 0.834 -0.032
C12 4.001 1.371 0.497
N13 4.927 1.750 0.864
C14 2.475 -0.543 -0.148
C15 1.269 -1.025 -0.633
H16 -0.776 0.171 1.942
H17 -2.075 1.344 2.309
H18 -2.332 -0.416 2.490
H19 -3.006 -1.286 -0.756
H20 -0.935 -1.575 -2.081
H21 -1.568 0.074 -2.114
H22 -0.324 1.915 -1.178
H23 1.826 2.786 -0.317
H24 3.263 -1.223 0.140
H25 1.118 -2.092 -0.720

Forces:
C1 0.034 -0.020 -0.028
C2 0.020 -0.024 0.036
O3 -0.012 0.019 -0.014
C4 0.012 0.022 -0.002
C5 0.037 -0.081 0.060
N6 -0.032 0.071 -0.051
C7 -0.014 -0.010 -0.031
C8 0.022 0.029 0.024
C9 -0.008 -0.069 -0.015
C10 0.262 0.053 0.110
C11 1.787 0.710 0.708
C12 -14.621 -5.961 -5.797
N13 12.398 5.066 4.913
C14 0.233 0.183 0.098
C15 -0.056 0.024 -0.032
H16 -0.035 0.007 -0.001
H17 -0.005 0.010 0.009
H18 0.000 0.003 0.003
H19 -0.015 -0.006 -0.008
H20 -0.008 0.013 0.006
H21 0.004 -0.015 0.011
H22 0.014 -0.003 0.006
H23 -0.015 -0.009 -0.009
H24 -0.010 -0.016 -0.002
H25 0.004 0.002 0.006

C[S@](=O)C[C@@H](CN)c1ccco1:

Energy above the relaxed shape: 9.297 eV

Positions:
C1 2.837 -0.961 -1.702
S2 1.055 -0.471 -1.544
O3 0.718 0.513 -2.525
C4 1.207 0.518 0.028
C5 -0.226 0.660 0.587
C6 -1.176 1.445 -0.353
N7 -0.376 2.736 -0.921
C8 -0.706 -0.510 1.122
C9 -2.259 -1.048 0.895
C10 -2.121 -2.288 1.709
C11 -0.903 -2.304 2.462
O12 -0.197 -1.407 2.126
H13 3.291 0.016 -1.601
H14 2.742 -1.480 -2.657
H15 3.054 -1.488 -1.016
H16 1.689 -0.122 0.747
H17 1.850 1.320 -0.129
H18 0.163 1.488 1.406
H19 -1.559 0.744 -1.158
H20 -1.836 1.953 0.139
H21 0.331 2.453 -1.722
H22 -0.927 3.470 -1.182
H23 -2.805 -0.782 0.339
H24 -3.006 -2.745 1.761
H25 -0.574 -2.880 3.057

Forces:
C1 -4.748 7.503 -8.665
S2 0.828 -2.028 3.472
O3 -0.283 2.042 -2.749
C4 -1.101 -3.549 -0.767
C5 4.407 6.698 0.768
C6 5.274 -0.849 -4.342
N7 3.408 -5.491 0.009
C8 -8.364 -6.070 1.514
C9 21.600 -7.881 16.598
C10 1.721 4.177 -0.616
C11 -12.413 1.040 -7.737
O12 6.696 10.233 -4.488
H13 0.757 -0.104 -0.864
H14 1.030 0.417 -0.042
H15 2.826 -7.261 9.053
H16 0.480 -0.470 0.251
H17 0.410 1.881 -0.456
H18 -1.679 -1.599 -1.117
H19 0.253 1.093 0.828
H20 -4.477 1.989 3.031
H21 -2.361 0.657 2.031
H22 -2.082 1.800 -0.941
H23 -13.494 6.483 -13.560
H24 -2.662 -2.848 0.909
H25 3.974 -7.863 7.881

O=C(O)C[C@H]1C[C@H]1OC(F)(F)F:

Energy above the relaxed shape: 0.271 eV

Positions:
O1 2.316 1.470 -0.691
C2 2.261 0.269 -0.675
O3 3.319 -0.507 -0.366
C4 1.050 -0.561 -1.008
C5 -0.180 0.284 -1.168
C6 -1.538 -0.338 -0.957
C7 -1.020 0.719 0.039
O8 -0.483 0.142 1.259
C9 -1.404 -0.044 2.217
F10 -2.090 1.070 2.488
F11 -0.778 -0.428 3.315
F12 -2.302 -0.981 1.900
H13 4.051 0.094 -0.179
H14 1.267 -1.108 -1.927
H15 0.925 -1.306 -0.225
H16 -0.102 1.066 -1.909
H17 -2.363 -0.022 -1.575
H18 -1.558 -1.371 -0.645
H19 -1.404 1.632 0.114

Forces:
O1 -0.004 -0.004 0.001
C2 -0.005 -0.001 -0.010
O3 -0.008 -0.027 -0.004
C4 -0.015 0.156 0.208
C5 -0.789 0.552 0.451
C6 0.222 1.075 0.324
C7 2.596 -5.989 -0.879
O8 -0.512 0.754 -0.476
C9 0.082 0.037 -0.004
F10 -0.029 0.012 0.013
F11 -0.002 -0.044 0.059
F12 -0.026 -0.026 0.018
H13 0.018 0.015 0.004
H14 -0.042 0.026 -0.011
H15 -0.004 -0.010 0.014
H16 0.003 -0.074 -0.133
H17 0.003 -0.064 -0.156
H18 -0.035 0.090 0.210
H19 -1.452 3.526 0.373